Bond dissociation enthalpies of O=C(O)C1C2C(Oc3ccccc3)C12, computed (gas phase, 298.15 K, some bonds left out, machine-learned potential, ±2 kJ/mol):

bond: radicals formed, bond dissociation enthalpy (kJ/mol)
C-O: O=[C]C1C2C(Oc3ccccc3)C12 + [OH] (hydroxyl radical), 454
C-C: O=[C]O + [CH]1C2C1C2Oc1ccccc1, 386
C-O: O=C(O)C1C2[CH]C21 + [O]c1ccccc1 (phenoxy radical), 285
O-H: [O]C(=O)C1C2C(Oc3ccccc3)C12 + [H] (hydrogen atom), 450
C-H: O=C(O)[C]1C2C(Oc3ccccc3)C12 + [H] (hydrogen atom), 403
C-H: O=C(O)C1[C]2C(Oc3ccccc3)C21 + [H] (hydrogen atom), 476
C-H: O=C(O)C1C2[C](Oc3ccccc3)C21 + [H] (hydrogen atom), 415
C-H: O=C(O)C1C2C(Oc3[c]cccc3)C12 + [H] (hydrogen atom), 468
C-H: O=C(O)C1C2C(Oc3c[c]ccc3)C12 + [H] (hydrogen atom), 467
C-H: O=C(O)C1C2C(Oc3cc[c]cc3)C12 + [H] (hydrogen atom), 464